# Computed geometry (gas phase, Å, at the energy minimum)

35
C15H20
C -1.73 4.54 -0.35
H -2.51 5.19 -0.70
C 0.34 4.19 0.84
C -0.25 -2.85 -0.19
H 2.64 -2.08 0.07
H -1.69 -2.34 1.35
H 1.16 4.59 1.43
H 1.17 -2.85 -1.80
H -1.53 -1.11 0.09
H -0.27 -4.44 1.27
H -0.77 1.28 -0.48
C -0.67 5.04 0.40
H 0.98 1.18 1.72
C 2.06 1.15 -0.11
C 1.40 1.90 1.02
H 1.15 -3.41 1.37
C -0.75 2.34 -0.23
C 1.88 -1.45 -0.38
H -0.79 -4.31 -1.70
H 2.58 1.74 -0.86
C -1.76 3.18 -0.67
H -1.77 -2.84 -1.74
C 1.99 -0.15 -0.25
H 2.15 2.48 1.56
H -0.64 6.09 0.65
C 0.46 -3.88 0.68
H -2.57 2.78 -1.25
H 0.22 -1.38 -1.70
C 0.75 -2.12 -1.11
H -0.27 -1.28 1.32
C -0.98 -1.83 0.70
C 0.31 2.83 0.54
H 1.01 -4.59 0.07
C -1.27 -3.55 -1.08
H -2.04 -4.05 -0.48

Structure: CC(C)(C)CC=C=CCc1ccccc1

24
C8H15N
H -2.15 -2.82 0.79
H -1.32 1.85 -0.61
N -1.66 -3.56 0.32
H 2.39 2.23 -0.17
H -2.29 -4.32 0.11
C 0.55 1.16 0.25
C 1.88 1.78 0.68
C -0.34 2.25 -0.34
C 0.85 0.07 -0.79
H 0.11 2.67 -1.24
H -0.58 -3.90 -1.46
C -0.37 -0.61 -1.36
H -0.49 3.05 0.37
H 1.50 -0.68 -0.34
C -0.14 0.55 1.47
H -1.09 0.10 1.20
H 1.72 2.55 1.43
H -0.31 1.31 2.23
C -0.96 -3.11 -0.82
C -0.70 -1.86 -1.11
H 1.41 0.53 -1.61
H -1.00 -0.03 -2.01
H 0.48 -0.24 1.91
H 2.54 1.02 1.11

Structure: CC(C)(C)CC=C=CN

26
C9H13F3O
F -2.00 2.14 -1.73
H 1.18 -0.38 -1.48
C 0.49 -1.43 0.29
H -0.66 -3.25 0.11
C -0.68 -2.33 0.68
H -1.61 0.21 1.45
H 0.33 -1.89 -1.82
C -0.67 0.67 1.16
C -0.69 3.21 0.54
C -0.96 2.98 -1.79
C 1.80 -2.21 0.47
H 0.72 -0.52 2.22
H -0.63 -2.59 1.74
H 2.66 -1.59 0.20
F -1.12 3.75 -2.86
H -1.64 -1.85 0.49
H 1.42 0.42 0.91
C -0.69 1.93 0.82
H -0.55 3.98 1.27
C 0.35 -1.01 -1.17
O -0.88 3.79 -0.72
F 0.13 2.24 -1.97
C 0.56 -0.19 1.19
H 1.81 -3.09 -0.17
H -0.57 -0.45 -1.33
H 1.92 -2.54 1.50

Structure: CC(C)(C)CC=C=COC(F)(F)F

28
C9H16O2S
H 1.42 1.13 0.20
C 0.71 1.16 -0.63
C 0.92 -0.03 -1.56
C -0.78 1.17 3.43
H 0.07 1.27 2.76
H 2.55 0.91 -2.63
H 1.39 -1.35 0.07
H 0.87 2.10 -1.17
O -2.30 1.19 1.34
H -1.13 2.14 3.76
H 1.00 -2.18 -1.44
H -1.09 0.13 -2.39
C -0.06 0.06 -2.74
H -0.30 1.18 -0.22
C 2.35 -0.02 -2.09
C -1.09 -1.40 0.91
C -0.70 -1.57 -0.32
O -3.20 0.25 3.46
H 0.03 -0.82 -3.39
H -1.44 -1.87 -1.05
H -1.54 -1.90 2.92
C 0.72 -1.35 -0.79
S -2.12 0.44 2.54
H 3.07 -0.11 -1.28
C -1.50 -1.16 2.13
H 2.52 -0.85 -2.78
H 0.15 0.94 -3.33
H -0.53 0.54 4.29

Structure: CC(C)(C)CC=C=CS(C)(=O)=O